Calculated molecules in contact (isolated molecules, best geometry found, against the relaxed molecules far apart, ±0.004 eV)

{"pair": "hydrogen sulfide, S with acetonitrile, CC#N", "energy_gained_on_contact_ev": 0.129}
{"pair": "CC#CN(C)C with toluene, Cc1ccccc1", "energy_gained_on_contact_ev": 0.167}
{"pair": "CO[P@@H]C with acetonitrile, CC#N", "energy_gained_on_contact_ev": 0.183}
{"pair": "acetamide, CC(N)=O with chlorine, ClCl", "energy_gained_on_contact_ev": 0.232}
{"pair": "S[C@@H]1CCO1 with chloromethane, CCl", "energy_gained_on_contact_ev": 0.244}
{"pair": "CC[C@@](C)(N)O with dimethyl sulfide, CSC", "energy_gained_on_contact_ev": 0.269}